## Computed proton affinities (gas phase, 298.15 K, machine-learned potential, ±0.5 kcal/mol)

### N#Cc1cccc(CCBr)c1

{"ion_formed": "[NH+]#Cc1cccc(CCBr)c1", "atom": "N", "proton_affinity_kcal_per_mol": 196.2}

### N#Cc1cccc(CCC=O)c1

{"ion_formed": "[NH+]#Cc1cccc(CCC=O)c1", "atom": "N", "proton_affinity_kcal_per_mol": 198.4}
{"ion_formed": "N#Cc1cccc(CCC=[OH+])c1", "atom": "O", "proton_affinity_kcal_per_mol": 189.0}

### N#Cc1cccc(CCCO)c1

{"ion_formed": "[NH+]#Cc1cccc(CCCO)c1", "atom": "N", "proton_affinity_kcal_per_mol": 198.2}
{"ion_formed": "N#Cc1cccc(CCC[OH2+])c1", "atom": "O", "proton_affinity_kcal_per_mol": 190.9}

### N#Cc1cccc(CCCc2ccccc2)c1

{"ion_formed": "[NH+]#Cc1cccc(CCCc2ccccc2)c1", "atom": "N", "proton_affinity_kcal_per_mol": 200.4}

### N#Cc1cccc(CCF)c1

{"ion_formed": "[NH+]#Cc1cccc(CCF)c1", "atom": "N", "proton_affinity_kcal_per_mol": 196.3}

### N#Cc1cccc(CCN)c1

{"ion_formed": "N#Cc1cccc(CC[NH3+])c1", "atom": "N", "proton_affinity_kcal_per_mol": 216.2}
{"ion_formed": "[NH+]#Cc1cccc(CCN)c1", "atom": "N", "proton_affinity_kcal_per_mol": 198.8}